Calculated conformers of C#CCC1=CCC[C@H]1c1ccc(F)cc1 (gas phase, atoms numbered as in the SMILES, hydrogens last, from a machine-learned potential, ±0.004 eV):

| conformer | shape | relative energy (eV) |
| --- | --- | --- |
| 1 | C2-C3-C4-C5 -1°; C7-C8-C9-C10 -116° | 0.000 |
| 2 | C2-C3-C4-C5 119°; C7-C8-C9-C10 -119° | 0.006 |
| 3 | C2-C3-C4-C5 1°; C7-C8-C9-C10 -114° | 0.009 |
| 4 | C2-C3-C4-C5 125°; C7-C8-C9-C10 54° | 0.017 |
| 5 | C2-C3-C4-C5 126°; C7-C8-C9-C10 -106° | 0.017 |